## Geometry of Cc1cccc(/C=C\CC(C)C)c1, C13H18, computed (gas phase, Å, at the energy minimum)

31
C13H18
C 1.7786 -0.2818 3.3843
C 2.0006 0.3578 2.0425
C 3.2837 0.4835 1.5140
C 3.4799 1.0742 0.2701
C 2.3959 1.5383 -0.4611
C 1.0956 1.4026 0.0349
C -0.0350 1.9012 -0.7660
C -1.2313 1.3192 -0.9255
C -1.6922 0.0033 -0.3796
C -2.4123 -0.8453 -1.4310
C -1.4708 -1.2178 -2.5690
C -2.9986 -2.0947 -0.7877
C 0.9207 0.8247 1.2948
H 1.5644 -1.3458 3.2757
H 0.9347 0.1727 3.9006
H 2.6598 -0.1843 4.0155
H 4.1334 0.1316 2.0845
H 4.4808 1.1774 -0.1256
H 2.5499 2.0035 -1.4258
H 0.1491 2.8264 -1.3012
H -1.9489 1.8351 -1.5571
H -2.3755 0.1732 0.4594
H -0.8454 -0.5638 0.0130
H -3.2344 -0.2488 -1.8408
H -1.9871 -1.8099 -3.3247
H -0.6372 -1.8113 -2.1873
H -1.0549 -0.3340 -3.0517
H -3.7010 -1.8399 0.0060
H -3.5224 -2.7057 -1.5226
H -2.2047 -2.7045 -0.3520
H -0.0755 0.7629 1.7134

Rotational constants (GHz): 1.270, 0.413, 0.360